# Deprotonation enthalpy by substituent (computed, gas phase, 298.15 K, ±0.03 eV)

substituent: molecule, product, deprotonation enthalpy (eV)
- benzyl: O=C(OCCc1ccccc1)C(O)C(F)(F)F, O=C(OCCc1ccccc1)[C-](O)C(F)(F)F, 15.304
- cyano: N#CCOC(=O)C(O)C(F)(F)F, N#CCOC(=O)[C-](O)C(F)(F)F, 14.868
- aminomethyl: NCCOC(=O)C(O)C(F)(F)F, NCCOC(=O)[C-](O)C(F)(F)F, 15.282
- methoxycarbonyl: COC(=O)COC(=O)C(O)C(F)(F)F, COC(=O)COC(=O)[C-](O)C(F)(F)F, 15.175
- methoxy: COCOC(=O)C(O)C(F)(F)F, COCOC(=O)[C-](O)C(F)(F)F, 15.219
- dimethylamino: CN(C)COC(=O)C(O)C(F)(F)F, CN(C)COC(=O)[C-](O)C(F)(F)F, 15.380
- bromo: O=C(OCBr)C(O)C(F)(F)F, O=C(OCBr)[C-](O)C(F)(F)F, 14.873
- methylthio: CSCOC(=O)C(O)C(F)(F)F, CSCOC(=O)[C-](O)C(F)(F)F, 15.182
- isopropyl: CC(C)COC(=O)C(O)C(F)(F)F, CC(C)COC(=O)[C-](O)C(F)(F)F, 15.384
- H: COC(=O)C(O)C(F)(F)F, COC(=O)[C-](O)C(F)(F)F, 15.401
- amino: NCOC(=O)C(O)C(F)(F)F, NCOC(=O)[C-](O)C(F)(F)F, 15.363
- cyclopropyl: O=C(OCC1CC1)C(O)C(F)(F)F, O=C(OCC1CC1)[C-](O)C(F)(F)F, 15.368